## Electron affinities of radicals (computed, isolated molecules, 298.15 K, ±2 kJ/mol)

{"radical": "[NH]Cc1cc(C=O)cc(-c2ccccc2)c1", "anion": "[NH-]Cc1cc(C=O)cc(-c2ccccc2)c1", "electron_affinity_kj_per_mol": 136.6}
{"radical": "N#C[C]1CCN(CO)C1", "anion": "N#C[C-]1CCN(CO)C1", "electron_affinity_kj_per_mol": 136.6}
{"radical": "[CH2]C(=O)OC(C)CF", "anion": "[CH2-]C(=O)OC(C)CF", "electron_affinity_kj_per_mol": 191.8}
{"radical": "CS(=O)(=O)C1CCC[CH]C1=O", "anion": "CS(=O)(=O)C1CCC[CH-]C1=O", "electron_affinity_kj_per_mol": 219.4}
{"radical": "N#CC1CCN(C[O])C1", "anion": "N#CC1CCN(C[O-])C1", "electron_affinity_kj_per_mol": 240.6}
{"radical": "[CH2]S(=O)(=O)C1CCCCC1=O", "anion": "[CH2-]S(=O)(=O)C1CCCCC1=O", "electron_affinity_kj_per_mol": 242.8}
{"radical": "CC(=O)[CH]OS(C)(=O)=O", "anion": "CC(=O)[CH-]OS(C)(=O)=O", "electron_affinity_kj_per_mol": 249.5}
{"radical": "[CH2]C(=O)COS(C)(=O)=O", "anion": "[CH2-]C(=O)COS(C)(=O)=O", "electron_affinity_kj_per_mol": 257.4}
{"radical": "[CH2]S(=O)(=O)OCC(C)=O", "anion": "[CH2-]S(=O)(=O)OCC(C)=O", "electron_affinity_kj_per_mol": 262.9}
{"radical": "O=C([CH]Br)C[N+](=O)[O-]", "anion": "O=C([CH-]Br)C[N+](=O)[O-]", "electron_affinity_kj_per_mol": 265.2}
{"radical": "C=CC1=Cc2cccc(C(=O)OC)c2[N]1", "anion": "C=Cc1cc2cccc(C(=O)OC)c2[n-]1", "electron_affinity_kj_per_mol": 272.9}
{"radical": "CS(=O)(=O)[C]1CCCCC1=O", "anion": "CS(=O)(=O)[C-]1CCCCC1=O", "electron_affinity_kj_per_mol": 274.9}
{"radical": "[C]#Cc1ccncc1N(C)C", "anion": "[C-]#Cc1ccncc1N(C)C", "electron_affinity_kj_per_mol": 321.6}